## Conformers (calculated, isolated molecules, atoms numbered as in the SMILES, hydrogens last, from a machine-learned potential, ±0.004 eV)

### CNC(=O)c1c(COCC(=O)OC)cc([P@](C)CO)nc1B(O)O

conformer,shape,energy above the lowest (eV)
1,C1-N2-C3-O4 0°; N2-C3-C5-C6 -59°; C5-C6-C7-O8 81°; C6-C7-O8-C9 -176°; C7-O8-C9-C10 150°; hydrogen bond N2-H···O8 2.14 Å; hydrogen bond O23-H···O4 1.76 Å,0.000
2,C1-N2-C3-O4 -12°; N2-C3-C5-C6 -113°; C5-C6-C7-O8 63°; C6-C7-O8-C9 177°; C7-O8-C9-C10 70°; hydrogen bond O23-H···N20 2.11 Å,0.067
3,C1-N2-C3-O4 -14°; N2-C3-C5-C6 117°; C5-C6-C7-O8 -170°; C6-C7-O8-C9 -180°; C7-O8-C9-C10 -76°; hydrogen bond O24-H···N20 2.09 Å,0.097
4,C1-N2-C3-O4 14°; N2-C3-C5-C6 -110°; C5-C6-C7-O8 -170°; C6-C7-O8-C9 79°; C7-O8-C9-C10 -168°; hydrogen bond O23-H···N20 2.11 Å,0.132

### CC(C)(F)C[N+](=O)[O-]

conformer,shape,energy above the lowest (eV)
1,C1-C2-C5-N6 -65°; C2-C5-N6-O7 -89°,0.000
2,C1-C2-C5-N6 53°; C2-C5-N6-O7 -86°,0.027

### C1C[C@H]2SC[C@H]2CO1

conformer,shape,energy above the lowest (eV)
1,differs in other angles,0.000
2,S4 on C3 axial; C5 on C6 axial,0.031
3,differs in other angles,0.164

### C1C[C@H]2SC[C@@H]2CO1

conformer,shape,energy above the lowest (eV)
1,S4 on C3 equatorial; C5 on C6 equatorial,0.000
2,differs in other angles,0.151

### CC[C@@H]1CC[C@@H](NC(C)=O)CC1

conformer,shape,energy above the lowest (eV)
1,C1-C2-C3-C4 -173°; C5-C6-N7-C8 -158°; C6-N7-C8-C9 -177°; C2 on C3 equatorial; N7 on C6 equatorial,0.000
2,C1-C2-C3-C4 -63°; C5-C6-N7-C8 -158°; C6-N7-C8-C9 -177°; C2 on C3 equatorial; N7 on C6 equatorial,0.001
3,C1-C2-C3-C4 -64°; C5-C6-N7-C8 62°; C6-N7-C8-C9 -178°; C2 on C3 equatorial; N7 on C6 equatorial,0.077
4,C1-C2-C3-C4 -62°; C5-C6-N7-C8 -85°; C6-N7-C8-C9 -13°; C2 on C3 equatorial; N7 on C6 equatorial,0.106
5,C1-C2-C3-C4 -63°; C5-C6-N7-C8 -153°; C6-N7-C8-C9 14°; C2 on C3 equatorial; N7 on C6 equatorial,0.106

### CCc1nc(C(=O)O)cnc1/N=C(/c1nnc(Cl)s1)C(F)(F)F

conformer,shape,energy above the lowest (eV)
1,C1-C2-C3-N4 -96°; N4-C5-C6-O7 180°; C5-C6-O8-H29 0°; N10-C11-N12-C13 67°; N12-C13-C14-N15 175°; hydrogen bond O8-H···N4 2.03 Å,0.000
2,C1-C2-C3-N4 -9°; N4-C5-C6-O7 179°; C5-C6-O8-H29 0°; N10-C11-N12-C13 -71°; N12-C13-C14-N15 -176°; hydrogen bond O8-H···N4 2.02 Å,0.017
3,C1-C2-C3-N4 -98°; N4-C5-C6-O7 180°; C5-C6-O8-H29 0°; N10-C11-N12-C13 -67°; N12-C13-C14-N15 -174°; hydrogen bond O8-H···N4 2.03 Å,0.020